**Effects of one substituent, calculated (gas phase, 298.15 K, from a machine-learned potential, ±0.5 kcal/mol)**

Bond dissociation enthalpy

substituent: molecule; product; bond dissociation enthalpy (kcal/mol)
carbamoyl: NCCOC(=O)NCC(N)=O; [NH]C(=O)OCCN + [CH2]C(N)=O; 93.5
acetoxy: CC(=O)OCNC(=O)OCCN; [CH2]OC(C)=O + [NH]C(=O)OCCN; 99.8
phenyl: NCCOC(=O)NCc1ccccc1; [NH]C(=O)OCCN + [CH2]c1ccccc1; 84.2
chloro: NCCOC(=O)NCCl; [NH]C(=O)OCCN + [CH2]Cl; 95.3
H: CNC(=O)OCCN; [CH3] + [NH]C(=O)OCCN; 94.7
cyclopropyl: NCCOC(=O)NCC1CC1; [NH]C(=O)OCCN + [CH2]C1CC1; 93.9
dimethylamino: CN(C)CNC(=O)OCCN; [CH2]N(C)C + [NH]C(=O)OCCN; 90.9
acetyl: CC(=O)CNC(=O)OCCN; [CH2]C(C)=O + [NH]C(=O)OCCN; 91.2
trifluoromethyl: NCCOC(=O)NCC(F)(F)F; [NH]C(=O)OCCN + [CH2]C(F)(F)F; 97.2
methoxycarbonyl: COC(=O)CNC(=O)OCCN; [CH2]C(=O)OC + [NH]C(=O)OCCN; 91.8
ethyl: CCCNC(=O)OCCN; [CH2]CC + [NH]C(=O)OCCN; 96.3
ethynyl: C#CCNC(=O)OCCN; C#C[CH2] + [NH]C(=O)OCCN; 82.2
hydroxy: NCCOC(=O)NCO; [NH]C(=O)OCCN + [CH2]O; 98.4
fluoro: NCCOC(=O)NCF; [NH]C(=O)OCCN + [CH2]F; 101.4
nitro: NCCOC(=O)NC[N+](=O)[O-]; [NH]C(=O)OCCN + [CH2][N+](=O)[O-]; 97.9
cyano: N#CCNC(=O)OCCN; [CH2]C#N + [NH]C(=O)OCCN; 85.2
methylthio: CSCNC(=O)OCCN; [CH2]SC + [NH]C(=O)OCCN; 89.4
vinyl: C=CCNC(=O)OCCN; [CH2]C=C + [NH]C(=O)OCCN; 81.1
mercapto: NCCOC(=O)NCS; [NH]C(=O)OCCN + [CH2]S; 90.8
bromo: NCCOC(=O)NCBr; [NH]C(=O)OCCN + [CH2]Br; 96.6

Deprotonation enthalpy

substituent: molecule; product; deprotonation enthalpy (kcal/mol)
H: NC(=O)NCc1ccccc1; [NH-]C(=O)NCc1ccccc1; 358.5
methoxycarbonyl: COC(=O)NC(=O)NCc1ccccc1; COC(=O)[N-]C(=O)NCc1ccccc1; 345.3
fluoromethyl: O=C(NCF)NCc1ccccc1; O=C([N-]CF)NCc1ccccc1; 350.9
4-aminophenyl: Nc1ccc(NC(=O)NCc2ccccc2)cc1; Nc1ccc([N-]C(=O)NCc2ccccc2)cc1; 346.8
allyl: C=CCNC(=O)NCc1ccccc1; C=CC[N-]C(=O)NCc1ccccc1; 355.1
4-fluorophenyl: O=C(NCc1ccccc1)Nc1ccc(F)cc1; O=C([N-]c1ccc(F)cc1)NCc1ccccc1; 341.7
methoxymethyl: COCNC(=O)NCc1ccccc1; COC[N-]C(=O)NCc1ccccc1; 353.6

carboxy: NC(C(=O)OCC(=O)O)C1CC1; NC(C(=O)O[CH-]C(=O)O)C1CC1; 360.2
nitro: NC(C(=O)OC[N+](=O)[O-])C1CC1; NC(C(=O)O[CH-][N+](=O)[O-])C1CC1; 350.2
carbamoyl: NC(=O)COC(=O)C(N)C1CC1; NC(=O)[CH-]OC(=O)C(N)C1CC1; 366.9
cyano: N#CCOC(=O)C(N)C1CC1; N#C[CH-]OC(=O)C(N)C1CC1; 361.6
formyl: NC(C(=O)OCC=O)C1CC1; NC(C(=O)O[CH-]C=O)C1CC1; 353.6
methoxycarbonyl: COC(=O)COC(=O)C(N)C1CC1; COC(=O)[CH-]OC(=O)C(N)C1CC1; 363.6
acetyl: CC(=O)COC(=O)C(N)C1CC1; CC(=O)[CH-]OC(=O)C(N)C1CC1; 357.7
methylsulfonyl: CS(=O)(=O)COC(=O)C(N)C1CC1; CS(=O)(=O)[CH-]OC(=O)C(N)C1CC1; 360.2